# Vibrations (computed, isolated molecules, harmonic)

## C=C[C@@H](N)C(=O)NCN(C)C, C7H15N3O

Vibrational wavenumbers, cm⁻¹: 38, 48, 77, 96, 112, 202, 220, 253, 261, 270, 300, 323, 326, 405, 446, 462, 540, 610, 627, 641, 683, 785, 849, 862, 911, 936, 945, 1021, 1033, 1060, 1066, 1072, 1079, 1122, 1171, 1181, 1191, 1242, 1286, 1312, 1323, 1342, 1380, 1382, 1406, 1442, 1455, 1465, 1485, 1488, 1499, 1510, 1525, 1554, 1656, 1690, 1748, 2949, 2963, 3019, 3070, 3072, 3081, 3119, 3137, 3139, 3156, 3182, 3247, 3504, 3588, 3597
Zero-point energy: 143.3 kcal/mol
Entropy at 298.15 K (vibrations below 60 cm^-1 counted as 60): 463.7 J/(mol K)
Rotational constants (GHz): 2.143, 0.582, 0.539

## C=C[C@@H](N)C(=O)NCSC, C6H12N2OS

Vibrational wavenumbers, cm⁻¹: 44, 48, 80, 99, 122, 176, 187, 240, 272, 294, 318, 331, 422, 468, 570, 608, 651, 691, 709, 752, 786, 846, 901, 938, 948, 963, 982, 1024, 1035, 1048, 1107, 1172, 1185, 1266, 1288, 1314, 1332, 1344, 1365, 1381, 1454, 1466, 1474, 1491, 1550, 1656, 1689, 1746, 3023, 3048, 3077, 3139, 3143, 3150, 3156, 3182, 3247, 3506, 3584, 3591
Zero-point energy: 115.3 kcal/mol
Entropy at 298.15 K (vibrations below 60 cm^-1 counted as 60): 453.5 J/(mol K)
Rotational constants (GHz): 1.678, 0.702, 0.641

## C=C[C@@H](N)C(=O)NC[N+](=O)[O-], C5H9N3O3

Vibrational wavenumbers, cm⁻¹: 40, 44, 53, 69, 108, 207, 238, 304, 314, 332, 350, 460, 493, 562, 591, 620, 670, 677, 709, 805, 864, 893, 918, 943, 954, 1024, 1033, 1101, 1160, 1175, 1212, 1278, 1306, 1317, 1348, 1360, 1381, 1408, 1455, 1467, 1547, 1630, 1658, 1692, 1777, 3027, 3122, 3158, 3181, 3194, 3249, 3504, 3588, 3589
Zero-point energy: 98.9 kcal/mol
Entropy at 298.15 K (vibrations below 60 cm^-1 counted as 60): 446.3 J/(mol K)
Rotational constants (GHz): 2.621, 0.570, 0.543